Geometry and vibrations (calculated, isolated molecules, Å, at the energy minimum)

**COC/C(O)=C\Cc1ccccc1, C11H14O2**

Harmonic vibrations (cm^-1): 16, 22, 50, 80, 124, 183, 193, 226, 296, 303, 344, 411, 415, 454, 465, 522, 543, 581, 627, 638, 710, 752, 812, 842, 859, 878, 914, 938, 951, 988, 1004, 1019, 1039, 1050, 1099, 1106, 1130, 1172, 1188, 1193, 1199, 1221, 1225, 1267, 1274, 1311, 1317, 1341, 1367, 1381, 1433, 1478, 1483, 1490, 1493, 1502, 1517, 1532, 1633, 1653, 1760, 3010, 3036, 3048, 3074, 3079, 3101, 3149, 3164, 3169, 3173, 3185, 3195, 3206, 3762
Zero-point energy: 600 kJ/mol
Entropy at 298.15 K (vibrations below 60 cm^-1 counted as 60): 470.5 J/(mol K)
Rotational constants (GHz): 2.113, 0.325, 0.313

27
COC/C(O)=C\Cc1ccccc1
H 2.672 0.880 0.195
H -1.877 3.680 -0.494
H 2.923 -2.737 -0.221
C -3.926 1.169 0.480
H 1.948 -0.385 1.206
C 1.572 -0.577 -0.911
H 4.575 -2.646 0.435
H -4.961 0.972 0.722
C -1.268 1.654 -0.153
O 2.262 -0.635 -2.090
C -2.994 0.137 0.530
C -0.643 -0.756 0.294
C -2.194 2.689 -0.202
H 3.198 -0.664 -1.861
H -0.235 1.840 -0.418
C -3.528 2.449 0.114
C 2.439 -0.183 0.253
C -1.656 0.366 0.217
H -3.311 -0.859 0.812
H 3.179 -2.363 1.499
H -0.064 -0.644 1.212
C 3.576 -2.225 0.490
O 3.692 -0.845 0.186
H -4.250 3.252 0.070
H -1.186 -1.700 0.388
H -0.204 -1.048 -1.852
C 0.260 -0.820 -0.899

**COC/C(O)=C/N(C)C, C6H13NO2**

Harmonic vibrations (cm^-1): 48, 70, 82, 110, 158, 209, 233, 249, 265, 320, 383, 420, 430, 458, 588, 648, 710, 804, 913, 936, 1022, 1048, 1060, 1077, 1122, 1162, 1187, 1188, 1207, 1233, 1244, 1260, 1305, 1345, 1368, 1440, 1459, 1469, 1487, 1492, 1500, 1503, 1506, 1509, 1519, 1523, 1755, 2967, 2970, 2979, 2997, 3010, 3053, 3080, 3081, 3131, 3134, 3144, 3160, 3633
Zero-point energy: 505 kJ/mol
Entropy at 298.15 K (vibrations below 60 cm^-1 counted as 60): 431.3 J/(mol K)
Rotational constants (GHz): 2.996, 0.777, 0.707

22
COC/C(O)=C/N(C)C
H 1.943 2.071 1.319
H -2.213 0.052 -1.619
H -1.560 -0.233 -3.888
H 1.119 0.183 -0.380
C -1.393 -0.616 -1.323
H -1.146 -1.931 -3.562
H -1.471 -0.003 1.780
N 0.580 0.487 1.724
H 1.723 -0.146 3.357
H -1.806 -1.631 -1.273
O -0.337 -0.549 -2.246
H 2.552 -0.311 1.796
H 0.231 2.526 1.427
C -0.916 -0.222 0.031
C 0.326 0.144 0.357
C 1.583 -0.398 2.306
H 0.088 -0.821 -4.200
C 0.998 1.878 1.845
H 1.244 -1.428 2.233
O -1.909 -0.272 0.955
C -0.769 -0.903 -3.539
H 1.134 2.125 2.898

**COC/C(O)=C\N(C)C, C6H13NO2**

Harmonic vibrations (cm^-1): 33, 65, 113, 144, 156, 186, 247, 257, 296, 348, 380, 419, 462, 478, 535, 541, 652, 850, 861, 924, 944, 1044, 1061, 1085, 1122, 1125, 1189, 1191, 1222, 1232, 1257, 1272, 1302, 1323, 1367, 1428, 1440, 1471, 1479, 1491, 1498, 1501, 1503, 1505, 1517, 1518, 1768, 2950, 2955, 3010, 3055, 3073, 3077, 3078, 3081, 3112, 3128, 3131, 3147, 3755
Zero-point energy: 505 kJ/mol
Entropy at 298.15 K (vibrations below 60 cm^-1 counted as 60): 426.5 J/(mol K)
Rotational constants (GHz): 2.642, 0.905, 0.826

22
COC/C(O)=C\N(C)C
O 0.855 -0.509 2.610
H 0.190 -1.404 -1.994
H 0.516 2.146 -2.555
H -0.992 -0.463 -2.927
C 0.615 0.399 1.544
H -1.253 -0.345 2.686
C 1.119 -1.816 2.131
H 2.009 -1.820 1.498
C -0.276 1.895 -1.851
H 1.378 0.329 0.769
C -1.033 0.216 -0.350
H 0.276 -2.208 1.556
H 0.745 -0.153 -3.114
H 0.649 1.391 1.995
H 1.288 -2.446 2.999
H -0.265 2.618 -1.039
O -1.711 -0.130 1.864
C -0.029 -0.417 -2.396
N -0.044 0.558 -1.317
H -2.055 0.035 -0.686
C -0.740 0.151 0.950
H -1.241 1.972 -2.373